# Bond dissociation enthalpy by substituent, calculated (isolated molecules, 298.15 K, ±2 kJ/mol)

substituent	molecule	product	bond dissociation enthalpy (kJ/mol)
carbamoyl	COC(=O)c1cccc2cc(C(N)=O)[nH]c12	COC(=O)c1cccc2[c]c(C(N)=O)[nH]c12 + [H]	499.0
hydroxymethyl	COC(=O)c1cccc2cc(CO)[nH]c12	COC(=O)c1cccc2[c]c(CO)[nH]c12 + [H]	502.3
H	COC(=O)c1cccc2cc[nH]c12	COC(=O)c1cccc2[c]c[nH]c12 + [H]	502.5
methylthio	COC(=O)c1cccc2cc(SC)[nH]c12	COC(=O)c1cccc2[c]c(SC)[nH]c12 + [H]	503.2
formyl	COC(=O)c1cccc2cc(C=O)[nH]c12	COC(=O)c1cccc2[c]c(C=O)[nH]c12 + [H]	503.7
methoxy	COC(=O)c1cccc2cc(OC)[nH]c12	COC(=O)c1cccc2[c]c(OC)[nH]c12 + [H]	505.3
acetoxy	COC(=O)c1cccc2cc(OC(C)=O)[nH]c12	COC(=O)c1cccc2[c]c(OC(C)=O)[nH]c12 + [H]	505.4
bromo	COC(=O)c1cccc2cc(Br)[nH]c12	COC(=O)c1cccc2[c]c(Br)[nH]c12 + [H]	507.2

substituent	molecule	product	bond dissociation enthalpy (kJ/mol)
benzyl	FC(F)(F)c1cscc1Cc1ccccc1	FC(F)(F)c1[c]scc1Cc1ccccc1 + [H]	497.0
acetamido	CC(=O)Nc1cscc1C(F)(F)F	CC(=O)Nc1cs[c]c1C(F)(F)F + [H]	498.0
amino	Nc1cscc1C(F)(F)F	Nc1cs[c]c1C(F)(F)F + [H]	498.5
formyl	O=Cc1cscc1C(F)(F)F	O=Cc1cs[c]c1C(F)(F)F + [H]	499.6
H	FC(F)(F)c1ccsc1	FC(F)(F)c1[c]scc1 + [H]	500.0
nitro	O=[N+]([O-])c1cscc1C(F)(F)F	O=[N+]([O-])c1cs[c]c1C(F)(F)F + [H]	500.5
carboxy	O=C(O)c1cscc1C(F)(F)F	O=C(O)c1cs[c]c1C(F)(F)F + [H]	500.6
cyano	N#Cc1cscc1C(F)(F)F	N#Cc1cs[c]c1C(F)(F)F + [H]	502.5

substituent	molecule	product	bond dissociation enthalpy (kJ/mol)
methoxy	COc1cccc(C(C)(C)C)c1	COc1c[c]cc(C(C)(C)C)c1 + [H]	468.7
tert-butyl	CC(C)(C)c1cccc(C(C)(C)C)c1	CC(C)(C)c1c[c]cc(C(C)(C)C)c1 + [H]	468.7
cyclopropyl	CC(C)(C)c1cccc(C2CC2)c1	CC(C)(C)c1c[c]cc(C2CC2)c1 + [H]	469.2
amino	CC(C)(C)c1cccc(N)c1	CC(C)(C)c1c[c]cc(N)c1 + [H]	469.3
4-chlorophenyl	CC(C)(C)c1cccc(-c2ccc(Cl)cc2)c1	CC(C)(C)c1c[c]cc(-c2ccc(Cl)cc2)c1 + [H]	470.2
chloromethyl	CC(C)(C)c1cccc(CCl)c1	CC(C)(C)c1c[c]cc(CCl)c1 + [H]	470.9
acetoxy	CC(=O)Oc1cccc(C(C)(C)C)c1	CC(=O)Oc1c[c]cc(C(C)(C)C)c1 + [H]	471.5
formyl	CC(C)(C)c1cccc(C=O)c1	CC(C)(C)c1c[c]cc(C=O)c1 + [H]	471.7